# Electron affinities of radicals, calculated (isolated molecules, 298.15 K, machine-learned potential, ±2 kJ/mol)

radical: anion; electron affinity (kJ/mol)
[O]C(=O)CNC(=O)C[N+](=O)[O-]: O=C([O-])CNC(=O)C[N+](=O)[O-]; 417.2
O=C(O)[CH]NC(=O)C[N+](=O)[O-]: O=C(O)[CH-]NC(=O)C[N+](=O)[O-]; 218.3
O=C(O)C[N]C(=O)C[N+](=O)[O-]: O=C(O)C[N-]C(=O)C[N+](=O)[O-]; 408.2
O=C[CH]C(=O)NCBr: O=C[CH-]C(=O)NCBr; 322.0
O=CCC(=O)[N]CBr: O=CCC(=O)[N-]CBr; 363.4
O=C[CH]C(=O)NCC1CC1: O=C[CH-]C(=O)NCC1CC1; 277.4
O=CCC(=O)[N]CC1CC1: O=CCC(=O)[N-]CC1CC1; 306.6
O=C[CH]C(=O)NCCc1ccccc1: O=C[CH-]C(=O)NCCc1ccccc1; 287.3
O=CCC(=O)[N]CCc1ccccc1: O=CCC(=O)[N-]CCc1ccccc1; 316.5
O=C[CH]C(=O)NCCl: O=C[CH-]C(=O)NCCl; 314.5
O=CCC(=O)[N]CCl: O=CCC(=O)[N-]CCl; 357.0
O=C[CH]C(=O)NCF: O=C[CH-]C(=O)NCF; 306.0
O=CCC(=O)[N]CF: O=CCC(=O)[N-]CF; 332.5
O=C[CH]C(=O)NCO: O=C[CH-]C(=O)NCO; 300.6
O=CCC(=O)[N]CO: O=CCC(=O)[N-]CO; 334.1
[O]CNC(=O)CC=O: O=CCC(=O)NC[O-]; 276.1
O=C[CH]C(=O)NC[N+](=O)[O-]: O=C[CH-]C(=O)NC[N+](=O)[O-]; 327.0
O=CCC(=O)[N]C[N+](=O)[O-]: O=CCC(=O)[N-]C[N+](=O)[O-]; 378.4